Calculated bond lengths and angles (gas phase, atoms numbered as in the SMILES, hydrogens last)

CCCC(=O)O:

bond,length (Å)
C1-C2,1.522
C2-C3,1.520
C3-C4,1.504
C4=O5,1.203
C4-O6,1.351

angle,value (degrees)
C1-C2-C3,112.5
C2-C3-C4,112.9
C3-C4-O5,126.1
C3-C4-O6,111.6
O5-C4-O6,122.3

C=CO[C@H](/C=C/[C@H]1CO1)NC(C)=O:

bond,length (Å)
C1=C2,1.331
C2-O3,1.364
O3-C4,1.412
C4-C5,1.499
C5=C6,1.331
C6-C7,1.479
C7-C8,1.468
C8-O9,1.428
C4-N10,1.443
N10-C11,1.364
C11-C12,1.508
C11=O13,1.218
O9-C7,1.425

angle,value (degrees)
C1-C2-O3,128.4
C2-O3-C4,117.6
O3-C4-C5,108.3
O3-C4-N10,111.0
C5-C4-N10,110.1
C4-C5-C6,124.9
C5-C6-C7,122.6
C6-C7-C8,121.5
C6-C7-O9,116.9
C8-C7-O9,59.1
C7-C8-O9,58.9
C8-O9-C7,61.9
C4-N10-C11,123.6
N10-C11-C12,115.1

C=CO[C@H](/C=C/[C@@H]1CO1)NC(C)=O:

bond,length (Å)
C1=C2,1.332
C2-O3,1.364
O3-C4,1.418
C4-C5,1.494
C5=C6,1.331
C6-C7,1.479
C7-C8,1.468
C8-O9,1.429
C4-N10,1.442
N10-C11,1.363
C11-C12,1.507
C11=O13,1.219
O9-C7,1.424

angle,value (degrees)
C1-C2-O3,128.2
C2-O3-C4,117.1
O3-C4-C5,106.5
O3-C4-N10,110.2
C5-C4-N10,111.4
C4-C5-C6,122.3
C5-C6-C7,123.3
C6-C7-C8,121.3
C6-C7-O9,116.7
C8-C7-O9,59.2
C7-C8-O9,58.9
C8-O9-C7,61.9
C4-N10-C11,123.1
N10-C11-C12,115.4

C=CO[C@H](/C=C\[C@@H]1CO1)NC(C)=O:

bond,length (Å)
C1=C2,1.328
C2-O3,1.368
O3-C4,1.417
C4-C5,1.503
C5=C6,1.334
C6-C7,1.473
C7-C8,1.466
C8-O9,1.424
C4-N10,1.440
N10-C11,1.366
C11-C12,1.506
C11=O13,1.219
O9-C7,1.439

angle,value (degrees)
C1-C2-O3,121.3
C2-O3-C4,114.1
O3-C4-C5,106.1
O3-C4-N10,111.7
C5-C4-N10,111.5
C4-C5-C6,124.0
C5-C6-C7,124.8
C6-C7-C8,120.1
C6-C7-O9,115.1
C8-C7-O9,58.7
C7-C8-O9,59.7
C8-O9-C7,61.6
C4-N10-C11,122.6
N10-C11-C12,115.4

CS(=O)(=O)CNC(=O)[C@H](N)c1ccccc1:

bond,length (Å)
C1-S2,1.764
S2=O3,1.433
S2=O4,1.437
S2-C5,1.797
C5-N6,1.427
N6-C7,1.359
C7=O8,1.217
C7-C9,1.530
C9-N10,1.459
C9-C11,1.515
C11:C12,1.395
C12:C13,1.391
C13:C14,1.390
C14:C15,1.391
C15:C16,1.390
C16:C11,1.394

angle,value (degrees)
C1-S2-O3,108.9
C1-S2-O4,108.3
C1-S2-C5,104.2
O3-S2-O4,120.3
O3-S2-C5,106.9
O4-S2-C5,107.0
S2-C5-N6,111.5
C5-N6-C7,120.9
N6-C7-O8,123.9
N6-C7-C9,114.3
O8-C7-C9,121.7
C7-C9-N10,111.0
C7-C9-C11,105.7
N10-C9-C11,110.9

C=CCC[C@H](C(=O)O)C1CC1:

bond,length (Å)
C1=C2,1.332
C2-C3,1.497
C3-C4,1.531
C4-C5,1.523
C5-C6,1.510
C6=O7,1.204
C6-O8,1.350
C5-C9,1.513
C9-C10,1.501
C10-C11,1.505
C11-C9,1.500

angle,value (degrees)
C1-C2-C3,124.8
C2-C3-C4,112.4
C3-C4-C5,113.3
C4-C5-C6,110.8
C4-C5-C9,111.5
C6-C5-C9,108.0
C5-C6-O7,125.5
C5-C6-O8,112.2
O7-C6-O8,122.3
C5-C9-C10,118.5
C5-C9-C11,119.6
C10-C9-C11,60.2
C9-C10-C11,59.9
C10-C11-C9,59.9